## Geometry (computed, gas phase, Å, at the energy minimum)

### O=C(Oc1ccccc1)n1ccnn1, C9H7N3O2

21
O=C(Oc1ccccc1)n1ccnn1 C9H7N3O2
H -4.038 2.313 -1.439
C -0.798 1.331 -1.253
H 0.194 1.616 -1.568
H 4.770 -2.431 1.865
C 3.832 -2.127 1.441
O 1.213 0.993 0.904
C -3.180 1.713 -1.171
N 2.068 -1.113 0.764
C -0.990 0.193 -0.488
C 1.087 -0.131 0.516
C -2.242 -0.211 -0.064
O 0.081 -0.656 -0.174
H -1.778 2.987 -2.184
N 3.029 -3.014 0.769
H -2.342 -1.114 0.520
N 1.967 -2.410 0.360
C -1.909 2.094 -1.591
H -4.331 0.260 -0.088
C -3.345 0.561 -0.412
C 3.228 -0.908 1.446
H 3.484 0.054 1.846

Rotational constants (GHz): 2.542, 0.343, 0.320

### NC(=O)COCB(O)O, C3H8BNO4

17
NC(=O)COCB(O)O C3H8BNO4
O -0.331 1.422 2.998
H -0.984 -1.631 -0.473
O -1.813 1.788 1.201
O 1.658 -2.099 -2.129
C 0.392 0.599 0.714
H -1.865 1.639 0.252
H -0.264 -3.163 -0.888
H 1.661 0.392 -1.472
B -0.639 1.305 1.682
O -0.210 0.521 -0.582
H 0.664 -0.398 1.075
C 0.651 -0.011 -1.563
H 0.252 0.275 -2.536
N -0.234 -2.161 -0.877
H -1.017 1.877 3.491
H 1.322 1.177 0.655
C 0.756 -1.530 -1.548

Rotational constants (GHz): 3.921, 0.695, 0.681

### C#C/C=C(/C)CC=C, C8H10

18
C#C/C=C(/C)CC=C C8H10
C 0.529 1.579 -0.020
H 0.704 3.492 -0.886
H -0.965 3.050 -0.226
H -1.343 -1.480 -2.002
C 0.066 2.769 -0.400
H 2.610 -2.325 2.820
C 1.932 -2.177 2.017
C -0.431 -0.699 -0.219
H 1.565 1.320 -0.209
H -1.070 0.270 -2.014
C 1.159 -2.004 1.105
C -0.298 0.521 0.653
C 0.257 -1.829 0.015
H 0.165 0.240 1.599
C -1.353 -0.580 -1.392
H -2.375 -0.400 -1.053
H 0.139 -2.672 -0.654
H -1.291 0.924 0.866

Rotational constants (GHz): 3.085, 1.308, 0.979

### ClCCOCc1ccncc1, C8H10ClNO

21
ClCCOCc1ccncc1 C8H10ClNO
C -1.403 2.330 1.725
H 2.138 -1.811 -3.114
H -1.894 -0.569 -0.966
C 0.505 -1.351 -1.795
N 2.844 -1.336 -1.244
C -1.318 1.431 0.522
H -1.650 -1.785 0.292
H -2.122 1.701 -0.176
C 1.847 -1.520 -2.112
C 1.188 -0.779 0.413
C 0.159 -0.977 -0.501
H -2.287 2.103 2.312
O -1.481 0.098 0.949
H 3.316 -0.817 0.687
H -0.254 -1.507 -2.551
H 0.969 -0.471 1.426
Cl 0.006 2.119 2.798
C -1.286 -0.833 -0.093
C 2.499 -0.968 -0.006
H -0.359 1.569 0.014
H -1.417 3.372 1.421

Rotational constants (GHz): 1.801, 0.522, 0.435

### CC(=O)NCNC(=O)CCN, C6H13N3O2

24
CC(=O)NCNC(=O)CCN C6H13N3O2
C -0.071 -1.654 -0.048
H 2.149 -0.120 1.325
C 1.204 1.680 1.107
C 2.468 2.330 0.602
C -1.358 -0.648 -2.011
O 1.003 -2.202 0.165
H -3.295 -0.515 -1.348
N 1.339 0.414 1.589
O 0.133 2.264 1.114
H 3.308 1.643 0.549
H -1.392 -0.211 0.486
N -0.618 -0.773 0.823
H 2.275 2.752 -0.381
H 0.490 -1.208 2.516
C 0.161 -0.339 1.956
H -1.659 -0.905 -3.030
H 2.721 3.149 1.272
H -0.226 -2.487 -1.971
H -1.730 -2.543 -1.060
H -0.533 0.061 -2.088
H -2.597 0.936 -1.586
N -2.429 -0.001 -1.247
C -0.872 -1.914 -1.309
H -0.469 0.290 2.576

Rotational constants (GHz): 1.501, 0.711, 0.598

### Nc1ccc(-c2ncccc2OC(F)(F)F)cc1, C12H9F3N2O

27
Nc1ccc(-c2ncccc2OC(F)(F)F)cc1 C12H9F3N2O
H 3.010 -0.212 1.996
C -2.434 -1.972 -1.093
F -1.896 0.177 1.817
C -1.803 -0.604 -2.928
C -0.583 -0.410 -0.976
N -0.810 -0.039 -2.247
C 0.543 0.257 -0.293
C 0.869 1.564 -0.665
O -1.209 -1.757 0.947
F -1.584 -1.556 3.058
C 2.402 0.295 1.258
H 0.278 2.050 -1.427
H 2.158 3.248 -0.377
C -1.417 -1.365 -0.380
C 2.710 1.607 0.896
H 4.092 1.918 2.350
F -3.275 -1.459 1.730
C -2.635 -1.587 -2.409
H -1.931 -0.257 -3.946
H 3.760 3.261 1.424
H -3.413 -2.030 -3.012
N 3.814 2.256 1.445
C -1.983 -1.148 1.869
C 1.332 -0.368 0.677
H -3.050 -2.717 -0.612
C 1.928 2.233 -0.078
H 1.125 -1.384 0.975

Rotational constants (GHz): 0.623, 0.323, 0.233